Heats of reaction (calculated, gas phase, 298.15 K, ±2 kJ/mol)

reaction: ΔH (kJ/mol) | ΔG (kJ/mol)
C#Cc1nnc(O)s1 + C = C#C + Cc1nnc(O)s1: 11 | 9
C#Cc1nnc(O)s1 + [H][H] = C=Cc1nnc(O)s1: -192 | -155
C#Cc1nnco1 + O[N+](=O)[O-] = C#Cc1nnc([N+](=O)[O-])o1 + O: -62 | -58
C#Cc1nnco1 + C = C#C + Cc1nnco1: -1 | -2
C#Cc1nnco1 + ClCl = C#Cc1nnc(Cl)o1 + Cl: -101 | -99
C#Cc1nnco1 + [H][H] = C=Cc1nnco1: -199 | -161
C#Cc1nncs1 + C = C#C + Cc1nncs1: 10 | 8
C#Cc1nncs1 + [H][H] = C=Cc1nncs1: -191 | -155
C#Cc1nncs1 + ClCl = C#Cc1nnc(Cl)s1 + Cl: -105 | -103
C#Cc1nncs1 + O[N+](=O)[O-] = C#Cc1nnc([N+](=O)[O-])s1 + O: -81 | -76
C#Cc1nnnn1CO + [H][H] = C=Cc1nnnn1CO: -190 | -150
C#Cc1nnnn1CO + C = C#C + Cc1nnnn1CO: 6 | 4
C#Cc1nnnn1CO + ClCl = C#Cc1nnnn1C(O)Cl + Cl: -117 | -113
C#Cc1nnnn1CO = C#Cc1nnnn1C=O + [H][H]: 74 | 39
C#Cc1nnno1 + [H][H] = C=Cc1nnno1: -201 | -164
C#Cc1nnno1 + C = C#C + Cc1nnno1: -8 | -10
C#Cc1nnsc1F + [H][H] = C=Cc1nnsc1F: -188 | -151
C#Cc1nnsc1F + C = C#C + Cc1nnsc1F: 12 | 10
C#Cc1nnsc1NN + [H][H] = C=Cc1nnsc1NN: -176 | -137
C#Cc1nnsc1NN + C = C#C + Cc1nnsc1NN: 29 | 27
C#Cc1nnsn1 + [H][H] = C=Cc1nnsn1: -197 | -159